Calculated positions (Å), relaxed molecules. Atoms in no particular order

Positions:
N1 0.911 -1.536 -2.049
O2 -0.870 -1.790 1.768
H3 0.598 -3.320 3.102
H4 0.799 1.440 0.256
C5 1.027 -0.436 1.217
C6 1.178 -2.474 2.750
H7 -2.954 1.448 -1.080
H8 1.647 0.056 1.972
C9 -0.918 1.380 -1.600
H10 1.095 2.154 -1.759
C11 -0.632 0.163 -0.732
C12 -2.143 1.901 -1.628
H13 -1.679 -1.003 0.388
H14 -0.070 2.872 -2.870
C15 0.228 1.945 -2.387
H16 -2.345 2.783 -2.220
C17 0.217 -0.789 -1.504
C18 0.152 0.608 0.530
O19 -1.842 -0.459 -0.400
H20 -0.603 0.997 1.213
C21 0.321 -1.583 1.895
H22 1.733 -0.875 0.507
H23 1.556 -1.907 3.602
H24 0.553 1.243 -3.155
H25 2.041 -2.818 2.183

Bonds of each atom but hydrogen, with their lengths:
N1: C17 1.156
O2: C21 1.216
C5: H8 1.094, C18 1.526, C21 1.508, H22 1.093
C6: H3 1.084, C21 1.503, H23 1.091, H25 1.088
C9: C11 1.522, C12 1.331, C15 1.501
C11: C9 1.522, C17 1.491, C18 1.551, O19 1.400
C12: H7 1.079, C9 1.331, H16 1.081
C15: C9 1.501, H10 1.091, H14 1.087, H24 1.090
C17: N1 1.156, C11 1.491
C18: H4 1.089, C5 1.526, C11 1.551, H20 1.090
O19: C11 1.400, H13 0.971
C21: O2 1.216, C5 1.508, C6 1.503

Double bonds: O2=C21, C9=C12
Triple bond: N1#C17

SMILES: C=C(C)[C@@](O)(C#N)CCC(C)=O

Atoms in the order of the SMILES: C12, C9, C15, C11, O19, C17, N1, C18, C5, C21, C6, O2

---

Positions:
H1 -0.228 0.244 2.909
N2 -0.866 -2.508 -2.633
H3 2.363 2.278 0.250
O4 -2.046 -2.722 -2.869
C5 0.367 0.565 2.054
C6 -0.544 -1.735 -1.426
C7 0.063 -0.280 0.840
Si8 1.020 2.885 0.367
C9 -1.267 -0.544 0.505
H10 -2.602 -1.494 -0.902
O11 0.065 -2.887 -3.327
H12 2.113 -0.557 0.269
C13 1.081 -0.757 0.016
S14 -1.134 2.821 2.492
C15 0.786 -1.490 -1.127
H16 1.130 4.312 0.699
H17 -2.060 -0.167 1.138
H18 1.559 -1.867 -1.777
C19 -1.581 -1.277 -0.628
H20 1.426 0.470 2.305
C21 0.061 2.012 1.744
H22 0.298 2.697 -0.903

Bonds of each atom but hydrogen, with their lengths:
N2: O4 1.222, C6 1.469, O11 1.221
O4: N2 1.222
C5: H1 1.090, C7 1.510, H20 1.092, C21 1.511
C6: N2 1.469, C15 1.385, C19 1.386
C7: C5 1.510, C9 1.397, C13 1.394
Si8: H3 1.478, H16 1.469, C21 1.892, H22 1.473
C9: C7 1.397, H17 1.082, C19 1.385
O11: N2 1.221
C13: C7 1.394, H12 1.081, C15 1.390
S14: C21 1.625
C15: C6 1.385, C13 1.390, H18 1.078
C19: C6 1.386, C9 1.385, H10 1.079
C21: C5 1.511, Si8 1.892, S14 1.625

Double bonds: N2=O11, S14=C21
Aromatic bonds: C6:C15, C6:C19, C7:C9, C7:C13, C9:C19, C13:C15

SMILES: O=[N+]([O-])c1ccc(CC([SiH3])=S)cc1

Atoms in the order of the SMILES: O11, N2, O4, C6, C15, C13, C7, C5, C21, Si8, S14, C9, C19

---

Positions:
C1 -0.960 2.473 -0.108
O2 0.960 2.995 1.200
Cl3 -1.061 1.774 -1.736
H4 1.828 -1.438 0.198
F5 -1.093 -2.567 -0.742
C6 0.364 2.188 0.563
C7 0.100 -2.624 -0.156
F8 0.804 -3.583 -0.769
O9 0.928 0.939 0.347
H10 -1.767 2.056 0.485
C11 0.132 -0.171 0.410
H12 -1.058 3.549 -0.188
O13 -0.935 -0.192 0.941
F14 -0.078 -3.007 1.108
C15 0.845 -1.317 -0.251
H16 0.989 -1.075 -1.303

Bonds of each atom but hydrogen, with their lengths:
C1: Cl3 1.775, C6 1.511, H10 1.085, H12 1.083
O2: C6 1.188
Cl3: C1 1.775
F5: C7 1.330
C6: C1 1.511, O2 1.188, O9 1.387
C7: F5 1.330, F8 1.338, F14 1.333, C15 1.507
F8: C7 1.338
O9: C6 1.387, C11 1.367
C11: O9 1.367, O13 1.192, C15 1.503
O13: C11 1.192
F14: C7 1.333
C15: H4 1.087, C7 1.507, C11 1.503, H16 1.089

Double bonds: O2=C6, C11=O13

SMILES: O=C(CCl)OC(=O)CC(F)(F)F

Atoms in the order of the SMILES: O2, C6, C1, Cl3, O9, C11, O13, C15, C7, F14, F8, F5

---

Positions:
H1 0.889 3.601 2.089
C2 -0.574 -0.913 -1.954
O3 -0.502 -2.948 -3.731
C4 0.096 -2.092 -1.677
H5 1.264 -1.433 1.416
H6 -1.628 2.267 1.028
C7 0.086 -0.092 0.225
N8 0.539 0.780 2.405
C9 -0.003 3.012 2.301
C10 -0.572 0.089 -0.993
O11 0.713 -4.180 -2.428
H12 -0.209 2.828 0.133
H13 1.274 -3.237 -0.308
C14 -0.538 2.339 1.047
H15 -1.090 1.015 -1.196
H16 -1.079 -0.794 -2.900
C17 0.763 -2.303 -0.477
H18 -0.728 3.618 2.834
O19 0.376 1.924 3.173
C20 0.068 0.974 1.227
C21 0.754 -1.299 0.474
N22 0.102 -3.155 -2.690

Bonds of each atom but hydrogen, with their lengths:
C2: C4 1.384, C10 1.388, H16 1.079
O3: N22 1.221
C4: C2 1.384, C17 1.389, N22 1.468
C7: C10 1.396, C20 1.463, C21 1.402
N8: O19 1.387, C20 1.283
C9: H1 1.090, C14 1.520, H18 1.085, O19 1.445
C10: C2 1.388, C7 1.396, H15 1.080
O11: N22 1.222
C14: H6 1.093, C9 1.520, H12 1.088, C20 1.504
C17: C4 1.389, H13 1.078, C21 1.383
O19: N8 1.387, C9 1.445
C20: C7 1.463, N8 1.283, C14 1.504
C21: H5 1.080, C7 1.402, C17 1.383
N22: O3 1.221, C4 1.468, O11 1.222

Double bonds: O3=N22, N8=C20
Aromatic bonds: C2:C4, C2:C10, C4:C17, C7:C10, C7:C21, C17:C21

SMILES: O=[N+]([O-])c1ccc(C2=NOCC2)cc1

Atoms in the order of the SMILES: O3, N22, O11, C4, C17, C21, C7, C20, N8, O19, C9, C14, C10, C2